Enthalpies of isomers, calculated (gas phase, 298.15 K)

C13H15FO (±0.011 eV):

| isomer | enthalpy above the lowest of these (eV) |
| --- | --- |
| C=C[C@@H](F)C[C@@H](C=C)Oc1ccccc1 | 0.000 |
| C=C[C@@H](F)C[C@H](C=C)Oc1ccccc1 | 0.029 |

C8H9ClN2O (±0.02 eV):

| isomer | enthalpy above the lowest of these (eV) |
| --- | --- |
| O=C(NCCl)Nc1ccccc1 | 0.000 |
| Cc1ccc(NC(=O)NCl)cc1 | 0.988 |
| N[C@@H](Cl)NC(=O)c1ccccc1 | 0.103 |
| CN(Cc1ccc(Cl)cc1)N=O | 2.805 |
| NC[C@@H](N=O)c1ccc(Cl)cc1 | 3.004 |
| CNC(=O)Nc1ccc(Cl)cc1 | 0.067 |

C14H22N2O3S (±0.013 eV):

| isomer | enthalpy above the lowest of these (eV) |
| --- | --- |
| CS[C@@H]1O[C@@H](C(C)(C)C)C[C@@H]2C[C@@H](C#N)[C@H]([N+](=O)[O-])[C@H]21 | 0.150 |
| CS[C@@H]1O[C@@H](C(C)(C)C)C[C@H]2C[C@H](C#N)[C@H]([N+](=O)[O-])[C@@H]21 | 0.259 |
| CS[C@@H]1O[C@@H](C(C)(C)C)C[C@H]2C[C@H](C#N)[C@@H]([N+](=O)[O-])[C@H]21 | 0.000 |
| CS[C@@H]1O[C@@H](C(C)(C)C)C[C@@H]2C[C@@H](C#N)[C@H]([N+](=O)[O-])[C@@H]21 | 0.099 |

C9H10FN3O4 (±0.012 eV):

| isomer | enthalpy above the lowest of these (eV) |
| --- | --- |
| COc1ncc(C(=O)O[C@H]2[C@H](F)C[C@@H]2O)nn1 | 0.000 |
| COc1ncc(C(=O)O[C@@H]2[C@@H](O)C[C@@H]2F)nn1 | 0.143 |
| COc1ncc(C(=O)O[C@@H]2[C@H](F)C[C@@H]2O)nn1 | 0.202 |
| COc1ncc(C(=O)O[C@@H]2[C@H](O)C[C@H]2F)nn1 | 0.128 |

C19H28N2O3 (±0.015 eV):

| isomer | enthalpy above the lowest of these (eV) |
| --- | --- |
| O=C(COCC[C@@H]1C[C@@H]2CCCC[C@@H]2C[C@H]1CO)c1cccnn1 | 0.296 |
| O=C(COCC[C@@H]1C[C@@H]2CCCC[C@H]2C[C@@H]1CO)c1cccnn1 | 0.052 |
| O=C(COCC[C@@H]1C[C@@H]2CCCC[C@H]2C[C@H]1CO)c1cccnn1 | 0.000 |
| O=C(COCC[C@@H]1C[C@@H]2CCCC[C@@H]2C[C@@H]1CO)c1cccnn1 | 0.348 |

C16H18O (±0.012 eV):

| isomer | enthalpy above the lowest of these (eV) |
| --- | --- |
| C(/C=C\Oc1ccccc1)=C/C=C/C1CCC1 | 0.000 |
| C(=C/C=C/C1CCC1)/C=C/Oc1ccccc1 | 0.010 |
| C(=C/C1CCC1)/C=C/C=C/Oc1ccccc1 | 0.011 |
| C(/C=C\C1CCC1)=C/C=C/Oc1ccccc1 | 0.071 |

C6H9F3N2O (±0.02 eV):

| isomer | enthalpy above the lowest of these (eV) |
| --- | --- |
| NC(=O)[C@@H]1CCN(C(F)(F)F)C1 | 0.000 |
| NCN1C[C@@H](C(F)(F)F)CC1=O | 0.020 |
| C=CCNC(=O)[C@@H](N)C(F)(F)F | 0.829 |
| NN1CC[C@@H](C(F)(F)F)CC1=O | 0.729 |
| N[C@@H]1CCN(C(F)(F)F)C(=O)C1 | 0.256 |
| NC[C@@H]1CC(=O)N(C(F)(F)F)C1 | 0.264 |
| C=C[C@@H](N)C(=O)NCC(F)(F)F | 0.692 |
| CN(C)[C@@H]1NC(=O)[C@H]1C(F)(F)F | 1.210 |

C15H26N3OPS2 (±0.04 eV):

| isomer | enthalpy above the lowest of these (eV) |
| --- | --- |
| C[P@@](CCS[C@@]12CCCS[C@@H]1CCOCC2)Cc1nnc[nH]1 | 0.000 |
| COC[P@@](C)Cc1nc2c(s1)[C@@H](N(C)[C@@H]1CCCCNC1)S2 | 1.699 |